## Calculated isomers (gas phase, 298.15 K)

### C12H10OS (±0.2 kcal/mol)

| isomer | enthalpy above the lowest of these (kcal/mol) |
| --- | --- |
| C(=C\c1cccs1)/Oc1ccccc1 | 1.4 |
| C(=C/c1cccs1)/Oc1ccccc1 | 0.0 |

### C7H13NOS (±0.2 kcal/mol)

| isomer | enthalpy above the lowest of these (kcal/mol) |
| --- | --- |
| CN[C@@]12OCCC[C@@H]1CS2 | 0.0 |
| CN[C@@]12OCCC[C@H]1CS2 | 11.2 |

### C8H14N2O4S (±0.7 kcal/mol)

| isomer | enthalpy above the lowest of these (kcal/mol) |
| --- | --- |
| CC(=O)NCNC(=O)[C@@H](S)COC(C)=O | 0.0 |
| CC(=O)N[C@@H]1O[C@@H]2CC[C@@H]2[C@H]1S(N)(=O)=O | 38.5 |
| CS[C@@H]1CCC[C@@H](C(N)=O)[C@@H]([N+](=O)[O-])O1 | 82.3 |

### C9H16FNO (±0.2 kcal/mol)

| isomer | enthalpy above the lowest of these (kcal/mol) |
| --- | --- |
| OCC[C@@]1(F)CN[C@@H]2CC[C@H]2C1 | 6.4 |
| OCC[C@@]1(F)CN[C@H]2CC[C@@H]2C1 | 7.5 |
| OCC[C@@]1(F)CN[C@@H]2CC[C@@H]2C1 | 1.2 |
| OCC[C@@]1(F)CN[C@H]2CC[C@H]2C1 | 0.0 |